# Reaction thermochemistry (calculated, isolated molecules, 298.15 K, machine-learned potential, ±3 kJ/mol)

reaction	ΔH (kJ/mol)	Gibbs energy of reaction (kJ/mol)	log10 K
CC(C)CC(=N)OCC(C)O → C=CCOC(=N)CC(C)C + O	63	12	-2.0
CC(C)CC(=N)OCCCBr → C=CCOC(=N)CC(C)C + Br	79	31	-5.5
CC(C)CC(=N)OCC(Br)CBr → C=CCOC(=N)CC(C)C + BrBr	125	74	-13.0
C=CCOC(=N)CC(C)(C)Cl + Cl → C=CCOC(=N)CC(C)C + ClCl	134	129	-22.7
O=CN(CBr)Cc1cc([N+](=O)[O-])cs1 + O → O=CN(CBr)Cc1cccs1 + O[N+](=O)[O-]	117	110	-19.3
NCN(C=O)Cc1cccs1 + Br → O=CN(CBr)Cc1cccs1 + N	-13	-15	2.6
O=CN(CBr)C(Cl)c1cccs1 + Cl → O=CN(CBr)Cc1cccs1 + ClCl	109	106	-18.5
CN(C=O)CBr + Cc1cccs1 → O=CN(CBr)Cc1cccs1 + C	-18	-3	0.6
CC(=O)CC(=O)CC(Br)CN(C)C → CC(=O)CC(=O)C=CCN(C)C + Br	67	21	-3.7
CC(=O)CC(=O)C(Cl)CCN(C)C → CC(=O)CC(=O)C=CCN(C)C + Cl	50	4	-0.7
CC(=O)CC(O)(C#N)C=CCN(C)C → CC(=O)CC(=O)C=CCN(C)C + C#N	44	-8	1.4
CC(=O)CC(=O)CC(Cl)CN(C)C → CC(=O)CC(=O)C=CCN(C)C + Cl	57	11	-1.9
C=CC1CCN(C(N)=O)C1 → C=CC1CCN(C#N)C1 + O	131	83	-14.5
CC(O)C1CCN(C#N)C1 → C=CC1CCN(C#N)C1 + O	52	5	-0.8
C=CC1CN(C#N)CC1Cl + Cl → C=CC1CCN(C#N)C1 + ClCl	121	117	-20.6
N#CN1CCC(CCBr)C1 → C=CC1CCN(C#N)C1 + Br	70	24	-4.2
C#Cc1ccnc(-c2ccccc2Cl)c1 + Cl → C#Cc1ccnc(-c2ccccc2)c1 + ClCl	113	110	-19.3
C#Cc1ccnc(-c2ccc(Cl)cc2)c1 + Cl → C#Cc1ccnc(-c2ccccc2)c1 + ClCl	124	122	-21.3
C#Cc1ccnc(-c2ccccc2)c1[N+](=O)[O-] + O → C#Cc1ccnc(-c2ccccc2)c1 + O[N+](=O)[O-]	89	84	-14.7
C#Cc1cc(-c2ccccc2)ncc1[N+](=O)[O-] + O → C#Cc1ccnc(-c2ccccc2)c1 + O[N+](=O)[O-]	101	95	-16.6
CC(=O)O + NC(O)NC(=O)c1ccccc1 → CC(=O)OC(N)NC(=O)c1ccccc1 + O	5	11	-2.0
CC + NC(NC(=O)c1ccccc1)OC=O → CC(=O)OC(N)NC(=O)c1ccccc1 + C	-41	-42	7.3
CC(=O)OC(N)NC=O + Cc1ccccc1 → CC(=O)OC(N)NC(=O)c1ccccc1 + C	-38	-25	4.3
NC(NC(=O)c1ccccc1)OC(=O)CCl + Cl → CC(=O)OC(N)NC(=O)c1ccccc1 + ClCl	96	92	-16.1